**Calculated enthalpies of isomers (isolated molecules, 298.15 K)**

**C7H12N2S (±1.9 kJ/mol)**

isomer               relative enthalpy (kJ/mol)
C#CCNC(=S)NC(C)C     190
C=CCNC(=S)NC1CC1     171
CN(C)c1ccc(CN)s1     115
CSN1CCC(C#N)CC1      101
CSC1CCN(C#N)CC1      96
CCc1csc(N(C)C)n1     56
CC(C)c1csc(CN)n1     31
CC(C)c1nc(CN)cs1     29
CSc1nc(C(C)C)c[nH]1  25
CC(C)(C)c1nc(N)cs1   0

**C17H16O (±3 kJ/mol)**

isomer                                   relative enthalpy (kJ/mol)
C#CC[C@@H](c1ccccc1)c1ccc(OC)cc1         225
c1ccc(C[C@H]2C=C[C@@H](c3ccco3)C=C2)cc1  155
C=C(/C=C/Cc1ccccc1)Oc1ccccc1             140
C=CCC(=O)c1cccc(Cc2ccccc2)c1             69
CC(=O)c1cccc(/C=C/Cc2ccccc2)c1           47
CC(C)c1cc2ccc(-c3ccccc3)cc2o1            0

**C17H26FN3O2S (±1.4 kJ/mol)**

isomer                                                      relative enthalpy (kJ/mol)
CCN(C)c1ccc(S(=O)(=O)[C@@]2(F)C[C@@H]3CCCN[C@H]3C2)c(N)c1   6
CCN(C)c1ccc(S(=O)(=O)[C@@]2(F)C[C@H]3CCCN[C@@H]3C2)c(N)c1   5
CCN(C)c1ccc(S(=O)(=O)[C@@]2(F)C[C@@H]3CCCN[C@@H]3C2)c(N)c1  2
CCN(C)c1ccc(S(=O)(=O)[C@@]2(F)C[C@H]3CCCN[C@H]3C2)c(N)c1    0

**C8H15N3O3 (±1 kJ/mol)**

isomer                                      relative enthalpy (kJ/mol)
NC(=O)N1C[C@@H]2OCC[C@H]2[C@@H]1[C@@H](N)O  57
NC(=O)N1C[C@@H]2OCC[C@@H]2[C@@H]1[C@H](N)O  15
NC(=O)N1C[C@@H]2OCC[C@@H]2[C@H]1[C@H](N)O   4
NC(=O)N1C[C@@H]2OCC[C@@H]2[C@H]1[C@@H](N)O  0

**C9H7NO2 (±2 kJ/mol)**

isomer                  relative enthalpy (kJ/mol)
NC(=O)c1ccc2ccoc2c1     58
O=C(O)c1c[nH]c2ccccc12  0

**C6H7NO2S (±0.8 kJ/mol)**

isomer                    relative enthalpy (kJ/mol)
C#CCC(=O)/N=C/[S@@](C)=O  9
C#CCC(=O)/N=C\[S@@](C)=O  0

**C11H12N2O2 (±1 kJ/mol)**

isomer                               relative enthalpy (kJ/mol)
N#C[C@@](O)(C[C@@H]1CO1)c1ccc(N)cc1  4
N#C[C@@](O)(C[C@H]1CO1)c1ccc(N)cc1   0

**C7H8F3PS (±2 kJ/mol)**

isomer                  relative enthalpy (kJ/mol)
CP(C)C(F)(F)c1cc(F)cs1  75
CP(C)c1ccc(C(F)(F)F)s1  0